# Bond dissociation enthalpies of CSCNCN(C)C, calculated (isolated molecules, 298.15 K, machine-learned potential, ±0.02 eV)

{"bond": "C-S", "radicals_formed": "C[S] + [CH2]NCN(C)C", "bond_dissociation_enthalpy_ev": 2.903}
{"bond": "C-S", "radicals_formed": "[CH3] + CN(C)CNC[S]", "bond_dissociation_enthalpy_ev": 3.078}
{"bond": "C-N", "radicals_formed": "[CH2]NCSC + C[N]C", "bond_dissociation_enthalpy_ev": 3.266}
{"bond": "C-N", "radicals_formed": "[CH2]SC + CN(C)C[NH]", "bond_dissociation_enthalpy_ev": 3.331}
{"bond": "C-N", "radicals_formed": "CSC[NH] + [CH2]N(C)C", "bond_dissociation_enthalpy_ev": 3.370}
{"bond": "C-N", "radicals_formed": "C[N]CNCSC + [CH3]", "bond_dissociation_enthalpy_ev": 3.448}
{"bond": "C-H", "radicals_formed": "CS[CH]NCN(C)C + [H]", "bond_dissociation_enthalpy_ev": 3.884}
{"bond": "C-H", "radicals_formed": "CSCN[CH]N(C)C + [H]", "bond_dissociation_enthalpy_ev": 3.964}
{"bond": "C-H", "radicals_formed": "[CH2]N(C)CNCSC + [H]", "bond_dissociation_enthalpy_ev": 4.021}
{"bond": "C-H", "radicals_formed": "[CH2]SCNCN(C)C + [H]", "bond_dissociation_enthalpy_ev": 4.049}
{"bond": "N-H", "radicals_formed": "CSC[N]CN(C)C + [H]", "bond_dissociation_enthalpy_ev": 4.171}